Proton affinities, computed (isolated molecules, 298.15 K, ±1.9 kJ/mol)

**CSCNC(=O)CSC**

ion formed	atom	proton affinity (kJ/mol)
CSCNC(=[OH+])CSC	O	900
CSCC(=O)NC[SH+]C	S	841

**CSCNC(C)=O**

ion formed	atom	proton affinity (kJ/mol)
CSCNC(C)=[OH+]	O	897
C[SH+]CNC(C)=O	S	851

**N#CCC(=O)NCCN**

ion formed	atom	proton affinity (kJ/mol)
N#CCC(=O)NCC[NH3+]	N	941
[NH+]#CCC(=O)NCCN	N	808

**N#CCC(=O)NCF**

ion formed	atom	proton affinity (kJ/mol)
N#CCC(=[OH+])NCF	O	799
[NH+]#CCC(=O)NCF	N	775

**N#CCC(=O)NCS**

ion formed	atom	proton affinity (kJ/mol)
N#CCC(=[OH+])NCS	O	822
[NH+]#CCC(=O)NCS	N	778
N#CCC(=O)NC[SH2+]	S	760

**N#CCNC(=O)CBr**

ion formed	atom	proton affinity (kJ/mol)
N#CCNC(=[OH+])CBr	O	822